Enthalpies of homolysis, calculated (gas phase, 298.15 K, ±0.6 kcal/mol):

**C=CC=C(C(=O)C=C)C1CO1**

bond: radicals formed; enthalpy of homolysis (kcal/mol)
C-C: [CH]=C + [CH]=C(C(=O)C=C)C1CO1; 114.6
C-H: [CH]=CC=C(C(=O)C=C)C1CO1 + [H]; 111.7
C-H: [CH]=CC(=O)C(=CC=C)C1CO1 + [H]; 111.3
C-H: C=[C]C(=O)C(=CC=C)C1CO1 + [H]; 106.6
C-C: C=CC=[C]C(=O)C=C + [CH]1CO1; 105.0
C-H: C=CC=C(C(=O)C=C)C1[CH]O1 + [H]; 104.7
C-H: C=C[C]=C(C(=O)C=C)C1CO1 + [H]; 100.0
C-H: C=[C]C=C(C(=O)C=C)C1CO1 + [H]; 96.5
C-C: C=CC=[C]C1CO1 + C=C[C]=O; 93.2
C-C: C=CC=C([C]=O)C1CO1 + [CH]=C; 93.0
C-H: C=CC=C([C]1CO1)C(=O)C=C + [H]; 86.4

**C=CC=C(C(=O)C=O)S(C)(=O)=O**

C-C: [CH]=C + [CH]=C(C(=O)C=O)S(C)(=O)=O; 116.2
C-H: [CH]=CC=C(C(=O)C=O)S(C)(=O)=O + [H]; 112.3
C-H: [CH2]S(=O)(=O)C(=CC=C)C(=O)C=O + [H]; 104.0
C-H: C=C[C]=C(C(=O)C=O)S(C)(=O)=O + [H]; 102.7
C-H: C=[C]C=C(C(=O)C=O)S(C)(=O)=O + [H]; 98.5
C-C: C=CC=[C]S(C)(=O)=O + O=[C]C=O; 93.0
C-H: C=CC=C(C(=O)[C]=O)S(C)(=O)=O + [H]; 83.1
C-S: C=CC=[C]C(=O)C=O + C[S](=O)=O; 77.7
C-S: C=CC=C(C(=O)C=O)[S](=O)=O + [CH3]; 72.5
C-C: C=CC=C([C]=O)S(C)(=O)=O + [CH]=O; 69.9

**C=CC=C(C(=O)CC#N)C(F)F**

C-C: [CH]=C + [CH]=C(C(=O)CC#N)C(F)F; 116.6
C-H: [CH]=CC=C(C(=O)CC#N)C(F)F + [H]; 112.7
C-C: [CH2]C(=O)C(=CC=C)C(F)F + [C]#N; 111.9
C-F: C=CC=C([CH]F)C(=O)CC#N + [F]; 102.3
C-C: C=CC=[C]C(=O)CC#N + F[CH]F; 101.2
C-H: C=C[C]=C(C(=O)CC#N)C(F)F + [H]; 100.2
C-C: C=CC=[C]C(F)F + N#CC[C]=O; 97.5
C-H: C=[C]C=C(C(=O)CC#N)C(F)F + [H]; 97.0
C-H: C=CC=C(C(=O)[CH]C#N)C(F)F + [H]; 90.5
C-H: C=CC=C([C](F)F)C(=O)CC#N + [H]; 88.7
C-C: C=CC=C([C]=O)C(F)F + [CH2]C#N; 73.6

**C=CC=C(C(=O)CC(C)=O)C1CCC1**

C-C: [CH]=C + [CH]=C(C(=O)CC(C)=O)C1CCC1; 114.5
C-H: [CH]=CC=C(C(=O)CC(C)=O)C1CCC1 + [H]; 112.5
C-C: C=CC=[C]C(=O)CC(C)=O + [CH]1CCC1; 102.1
C-H: C=CC=C(C(=O)CC(C)=O)C1C[CH]C1 + [H]; 100.4
C-H: C=CC=C(C(=O)CC(C)=O)C1[CH]CC1 + [H]; 100.2
C-H: C=C[C]=C(C(=O)CC(C)=O)C1CCC1 + [H]; 98.9
C-H: [CH2]C(=O)CC(=O)C(=CC=C)C1CCC1 + [H]; 96.6
C-H: C=[C]C=C(C(=O)CC(C)=O)C1CCC1 + [H]; 96.3
C-H: C=CC=C(C(=O)[CH]C(C)=O)C1CCC1 + [H]; 93.8
C-C: C=CC=[C]C1CCC1 + CC(=O)C[C]=O; 93.8
C-C: C=CC=C(C(=O)C[C]=O)C1CCC1 + [CH3]; 86.9
C-H: C=CC=C([C]1CCC1)C(=O)CC(C)=O + [H]; 81.5
C-C: [CH2]C(=O)C(=CC=C)C1CCC1 + C[C]=O; 78.1
C-C: C=CC=C([C]=O)C1CCC1 + [CH2]C(C)=O; 75.9

**C=CC=C(C(=O)CCO)S(C)(=O)=O**

C-C: [CH]=C + [CH]=C(C(=O)CCO)S(C)(=O)=O; 115.5
C-H: [CH]=CC=C(C(=O)CCO)S(C)(=O)=O + [H]; 112.5
O-H: C=CC=C(C(=O)CC[O])S(C)(=O)=O + [H]; 107.1
C-H: [CH2]S(=O)(=O)C(=CC=C)C(=O)CCO + [H]; 104.6
C-H: C=C[C]=C(C(=O)CCO)S(C)(=O)=O + [H]; 100.5
C-H: C=[C]C=C(C(=O)CCO)S(C)(=O)=O + [H]; 99.2
C-O: [CH2]CC(=O)C(=CC=C)S(C)(=O)=O + [OH]; 97.4
C-C: C=CC=[C]S(C)(=O)=O + O=[C]CCO; 95.8
C-H: C=CC=C(C(=O)C[CH]O)S(C)(=O)=O + [H]; 94.9
C-H: C=CC=C(C(=O)[CH]CO)S(C)(=O)=O + [H]; 93.4
C-C: C=CC=C([C]=O)S(C)(=O)=O + [CH2]CO; 85.2
C-C: [CH2]C(=O)C(=CC=C)S(C)(=O)=O + [CH2]O; 82.8
C-S: C=CC=[C]C(=O)CCO + C[S](=O)=O; 78.8
C-S: C=CC=C(C(=O)CCO)[S](=O)=O + [CH3]; 73.4

**C=CC=C(C(=O)CCO)c1ccc(N)cc1**

C-C: [CH]=C + [CH]=C(C(=O)CCO)c1ccc(N)cc1; 116.8
C-C: C=CC=[C]C(=O)CCO + Nc1cc[c]cc1; 116.8
C-H: C=CC=C(C(=O)CCO)c1c[c]c(N)cc1 + [H]; 113.2
C-H: C=CC=C(C(=O)CCO)c1[c]cc(N)cc1 + [H]; 112.6
C-H: [CH]=CC=C(C(=O)CCO)c1ccc(N)cc1 + [H]; 111.9
O-H: C=CC=C(C(=O)CC[O])c1ccc(N)cc1 + [H]; 108.0
C-N: C=CC=C(C(=O)CCO)c1cc[c]cc1 + [NH2]; 104.8
C-H: C=C[C]=C(C(=O)CCO)c1ccc(N)cc1 + [H]; 104.4
C-H: C=[C]C=C(C(=O)CCO)c1ccc(N)cc1 + [H]; 97.9
C-O: [CH2]CC(=O)C(=CC=C)c1ccc(N)cc1 + [OH]; 96.6
C-H: C=CC=C(C(=O)C[CH]O)c1ccc(N)cc1 + [H]; 94.7
C-H: C=CC=C(C(=O)[CH]CO)c1ccc(N)cc1 + [H]; 92.6
N-H: C=CC=C(C(=O)CCO)c1ccc([NH])cc1 + [H]; 91.2
C-C: C=CC=[C]c1ccc(N)cc1 + O=[C]CCO; 89.5
C-C: C=CC=C([C]=O)c1ccc(N)cc1 + [CH2]CO; 85.1
C-C: [CH2]C(=O)C(=CC=C)c1ccc(N)cc1 + [CH2]O; 83.3

**C=CC=C(C(=O)CO)c1ccc(F)cc1**

C-F: C=CC=C(C(=O)CO)c1cc[c]cc1 + [F]; 126.4
C-C: [CH]=C + [CH]=C(C(=O)CO)c1ccc(F)cc1; 117.8
C-C: C=CC=[C]C(=O)CO + Fc1cc[c]cc1; 116.2
C-H: C=CC=C(C(=O)CO)c1c[c]c(F)cc1 + [H]; 115.3
C-H: C=CC=C(C(=O)CO)c1[c]cc(F)cc1 + [H]; 113.1
C-H: [CH]=CC=C(C(=O)CO)c1ccc(F)cc1 + [H]; 112.0
O-H: C=CC=C(C(=O)C[O])c1ccc(F)cc1 + [H]; 109.6
C-H: C=C[C]=C(C(=O)CO)c1ccc(F)cc1 + [H]; 101.5
C-H: C=[C]C=C(C(=O)CO)c1ccc(F)cc1 + [H]; 96.2
C-C: C=CC=[C]c1ccc(F)cc1 + O=[C]CO; 91.7
C-O: [CH2]C(=O)C(=CC=C)c1ccc(F)cc1 + [OH]; 90.0
C-C: C=CC=C([C]=O)c1ccc(F)cc1 + [CH2]O; 81.4
C-H: C=CC=C(C(=O)[CH]O)c1ccc(F)cc1 + [H]; 79.2

**C=CC=C(C(=O)COC)[Si](C)(C)C**

C-H: [CH]=CC=C(C(=O)COC)[Si](C)(C)C + [H]; 112.4
C-C: [CH]=C + [CH]=C(C(=O)COC)[Si](C)(C)C; 109.7
C-H: C=[C]C=C(C(=O)COC)[Si](C)(C)C + [H]; 108.0
C-H: [CH2][Si](C)(C)C(=CC=C)C(=O)COC + [H]; 101.5
C-Si: C=CC=[C]C(=O)COC + C[Si](C)C; 100.2
C-H: C=C[C]=C(C(=O)COC)[Si](C)(C)C + [H]; 98.2
C-H: [CH2]OCC(=O)C(=CC=C)[Si](C)(C)C + [H]; 96.8
C-Si: C=CC=C(C(=O)COC)[Si](C)C + [CH3]; 91.7
C-C: C=CC=[C][Si](C)(C)C + COC[C]=O; 87.0
C-H: C=CC=C(C(=O)[CH]OC)[Si](C)(C)C + [H]; 83.5
C-O: C=CC=C(C(=O)C[O])[Si](C)(C)C + [CH3]; 83.1
C-O: [CH2]C(=O)C(=CC=C)[Si](C)(C)C + C[O]; 77.7
C-C: C=CC=C([C]=O)[Si](C)(C)C + [CH2]OC; 74.8